**Computed conformers (isolated molecules, atoms numbered as in the SMILES, hydrogens last, from a machine-learned potential, ±0.4 kJ/mol)**

CN[C@H]1CCCOc2cncc(/C=N/[C@H]3C[C@H]3C(C)=O)c21:

| conformer | shape | energy above the lowest (kJ/mol) |
| --- | --- | --- |
| 1 | C1-N2-C3-C4 71°; C11-C12-C13-N14 -176°; C13-N14-C15-C16 41°; C16-C17-C18-C19 -160° | 0.00 |
| 2 | C1-N2-C3-C4 65°; C11-C12-C13-N14 128°; C13-N14-C15-C16 128°; C16-C17-C18-C19 8° | 7.08 |
| 3 | C1-N2-C3-C4 71°; C11-C12-C13-N14 48°; C13-N14-C15-C16 174°; C16-C17-C18-C19 -10° | 8.15 |
| 4 | C1-N2-C3-C4 69°; C11-C12-C13-N14 166°; C13-N14-C15-C16 -123°; C16-C17-C18-C19 11° | 15.60 |
| 5 | C1-N2-C3-C4 57°; C11-C12-C13-N14 41°; C13-N14-C15-C16 -177°; C16-C17-C18-C19 9° | 17.78 |

CN[C@H]1CCCOc2cncc(/C=N\[C@H]3C[C@H]3C(C)=O)c21:

| conformer | shape | energy above the lowest (kJ/mol) |
| --- | --- | --- |
| 1 | C1-N2-C3-C4 166°; C11-C12-C13-N14 -107°; C13-N14-C15-C16 165°; C16-C17-C18-C19 -1° | 0.00 |
| 2 | C1-N2-C3-C4 62°; C11-C12-C13-N14 -48°; C13-N14-C15-C16 -126°; C16-C17-C18-C19 -155° | 1.01 |
| 3 | C1-N2-C3-C4 168°; C11-C12-C13-N14 61°; C13-N14-C15-C16 155°; C16-C17-C18-C19 7° | 7.21 |
| 4 | C1-N2-C3-C4 167°; C11-C12-C13-N14 -60°; C13-N14-C15-C16 150°; C16-C17-C18-C19 2° | 8.05 |

COCC[C@H](O)Cl:

| conformer | shape | energy above the lowest (kJ/mol) |
| --- | --- | --- |
| 1 | C1-O2-C3-C4 175°; O2-C3-C4-C5 -58°; C3-C4-C5-O6 64°; C4-C5-O6-H16 -39°; hydrogen bond O6-H···O2 1.87 Å | 0.00 |
| 2 | C1-O2-C3-C4 -80°; O2-C3-C4-C5 -59°; C3-C4-C5-O6 60°; C4-C5-O6-H16 -41°; hydrogen bond O6-H···O2 1.91 Å | 7.00 |
| 3 | C1-O2-C3-C4 179°; O2-C3-C4-C5 -62°; C3-C4-C5-O6 -64°; C4-C5-O6-H16 175° | 10.27 |
| 4 | C1-O2-C3-C4 -176°; O2-C3-C4-C5 76°; C3-C4-C5-O6 -45°; C4-C5-O6-H16 -15°; hydrogen bond O6-H···O2 2.00 Å | 12.77 |
| 5 | C1-O2-C3-C4 180°; O2-C3-C4-C5 179°; C3-C4-C5-O6 56°; C4-C5-O6-H16 177° | 16.48 |

COC[C@H](C(N)=O)c1ccccc1:

| conformer | shape | energy above the lowest (kJ/mol) |
| --- | --- | --- |
| 1 | C1-O2-C3-C4 173°; O2-C3-C4-C5 -66°; C3-C4-C5-N6 136°; C4-C5-N6-H20 -176°; C3-C4-C8-C9 -108° | 0.00 |
| 2 | C1-O2-C3-C4 -173°; O2-C3-C4-C5 62°; C3-C4-C5-N6 -131°; C4-C5-N6-H20 9°; C3-C4-C8-C9 -127° | 1.54 |
| 3 | C1-O2-C3-C4 -177°; O2-C3-C4-C5 -172°; C3-C4-C5-N6 174°; C4-C5-N6-H20 18°; C3-C4-C8-C9 -104° | 1.88 |
| 4 | C1-O2-C3-C4 180°; O2-C3-C4-C5 -70°; C3-C4-C5-N6 55°; C4-C5-N6-H20 -14°; C3-C4-C8-C9 70°; hydrogen bond N6-H···O2 2.02 Å | 2.98 |
| 5 | C1-O2-C3-C4 -180°; O2-C3-C4-C5 63°; C3-C4-C5-N6 -42°; C4-C5-N6-H20 3°; C3-C4-C8-C9 9°; hydrogen bond N6-H···O2 1.99 Å | 3.49 |

CC(C)(C)c1cnccc1Oc1cnncn1:

| conformer | shape | energy above the lowest (kJ/mol) |
| --- | --- | --- |
| 1 | C1-C2-C5-C6 -121°; C9-C10-O11-C12 68°; C10-O11-C12-C13 -173° | 0.00 |
| 2 | C1-C2-C5-C6 1°; C9-C10-O11-C12 -63°; C10-O11-C12-C13 -17° | 6.63 |
| 3 | C1-C2-C5-C6 -63°; C9-C10-O11-C12 -81°; C10-O11-C12-C13 176° | 8.14 |

O=C[C@H]1CC[C@@H]2CCNCC[C@H]2C1:

| conformer | shape | energy above the lowest (kJ/mol) |
| --- | --- | --- |
| 1 | O1-C2-C3-C4 -122°; C2 on C3 equatorial; C7 on C6 equatorial; C11 on C12 equatorial | 0.00 |
| 2 | O1-C2-C3-C4 -124°; C2 on C3 equatorial; C7 on C6 equatorial; C11 on C12 equatorial | 3.26 |
| 3 | O1-C2-C3-C4 119°; C2 on C3 equatorial; C7 on C6 equatorial; C11 on C12 equatorial | 4.53 |
| 4 | O1-C2-C3-C4 -120° | 14.97 |
| 5 | O1-C2-C3-C4 2° | 23.38 |